# Electron affinities of radicals, computed (gas phase, 298.15 K, ±0.5 kcal/mol)

radical: anion, electron affinity (kcal/mol)
[NH]Cc1cccc(NCBr)c1: [NH-]Cc1cccc(NCBr)c1, 28.1
[NH]CNc1cccc(N)c1: [NH-]CNc1cccc(N)c1, 31.5
[NH]CNc1cccc(O)c1: [NH-]CNc1cccc(O)c1, 34.0
[NH]CNc1cccc(F)c1: [NH-]CNc1cccc(F)c1, 35.6
[NH]CNc1cccc(C=O)c1: [NH-]CNc1cccc(C=O)c1, 37.5
[NH]c1cccc(NCN)c1: [NH-]c1cccc(NCN)c1, 39.1
NC[N]c1cccc(N)c1: NC[N-]c1cccc(N)c1, 39.9
[NH]CNc1cccc([N+](=O)[O-])c1: [NH-]CNc1cccc([N+](=O)[O-])c1, 40.5
NC[N]c1cccc(O)c1: NC[N-]c1cccc(O)c1, 42.5
NC[N]c1cccc(F)c1: NC[N-]c1cccc(F)c1, 46.6
NC[N]c1cccc(C=O)c1: NC[N-]c1cccc(C=O)c1, 50.7
NCNc1cccc([O])c1: NCNc1cccc([O-])c1, 52.8
NC[N]c1cccc([N+](=O)[O-])c1: NC[N-]c1cccc([N+](=O)[O-])c1, 55.4